Reaction energies, computed (isolated molecules, 298.15 K, ±2 to 4 kJ/mol)

reaction                                                                                                           ΔH (kJ/mol)  Gibbs energy of reaction (kJ/mol)
C=CCC(=O)OO + hydrogen bromide (Br) = CC(Br)CC(=O)OO                                                               -81          -34
C=CCC(=O)OO + water (O) = O=C(CCCO)OO                                                                              -43          6
C=CCC(=O)OO + hydrogen chloride (Cl) = O=C(CCCCl)OO                                                                -67          -21
C=CCC(=O)OO + hydrogen ([H][H]) = CCCC(=O)OO                                                                       -132         -95
C=CCC(=O)OO + chlorine (ClCl) = C=CC(Cl)C(=O)OO + hydrogen chloride (Cl)                                           -101         -99
C=CCC(=O)OO + hydrogen bromide (Br) = O=C(CCCBr)OO                                                                 -76          -29
C=CCC(=O)OO + methane (C) = propene (C=CC) + peracetic acid (CC(=O)OO)                                             4            -6
C=CCC(=O)OO + hydrogen chloride (Cl) = CC(Cl)CC(=O)OO                                                              -73          -27
Sc1cscc1-c1ccccc1 + chlorine (ClCl) = Sc1c(-c2ccccc2)csc1Cl + hydrogen chloride (Cl)                               -109         -107
Sc1cscc1-c1ccccc1 + chlorine (ClCl) = Sc1csc(Cl)c1-c1ccccc1 + hydrogen chloride (Cl)                               -103         -101
Sc1cscc1-c1ccccc1 + nitric acid (O[N+](=O)[O-]) = O=[N+]([O-])c1scc(-c2ccccc2)c1S + water (O)                      -115         -106
Sc1cscc1-c1ccccc1 + nitric acid (O[N+](=O)[O-]) = O=[N+]([O-])c1ccc(-c2cscc2S)cc1 + water (O)                      -127         -121
CCC(CCN)CCN + chlorine (ClCl) = CC(Cl)C(CCN)CCN + hydrogen chloride (Cl)                                           -137         -134
CCC(CCN)CCN + methane (C) = CCC(C)CCN + ethylamine (CCN)                                                           7            -4
CCC(CCN)CCN + chlorine (ClCl) = CCC(CCN)CC(N)Cl + hydrogen chloride (Cl)                                           -154         -151
FC(F)(F)c1ncc(Cc2ccccc2)cn1 + methane (C) = toluene (Cc1ccccc1) + Cc1cnc(C(F)(F)F)nc1                              9            -7
FC(F)(F)c1ncc(Cc2ccccc2)cn1 + nitric acid (O[N+](=O)[O-]) = O=[N+]([O-])c1ccccc1Cc1cnc(C(F)(F)F)nc1 + water (O)    -117         -108
FC(F)(F)c1ncc(Cc2ccccc2)cn1 + chlorine (ClCl) = FC(F)(F)c1ncc(C(Cl)c2ccccc2)cn1 + hydrogen chloride (Cl)           -110         -107
FC(F)(F)c1ncc(Cc2ccccc2)cn1 + methane (C) = Cc1ncc(Cc2ccccc2)cn1 + fluoroform (FC(F)F)                             -3           -14
FC(F)(F)c1ncc(Cc2ccccc2)cn1 + nitric acid (O[N+](=O)[O-]) = O=[N+]([O-])c1ccc(Cc2cnc(C(F)(F)F)nc2)cc1 + water (O)  -123         -116
FC(F)(F)c1ncc(Cc2ccccc2)cn1 + chlorine (ClCl) = FC(F)(F)c1ncc(Cc2cccc(Cl)c2)cn1 + hydrogen chloride (Cl)           -122         -118
FC(F)(F)c1ncc(Cc2ccccc2)cn1 + chlorine (ClCl) = FC(F)(F)c1ncc(Cc2ccccc2Cl)cn1 + hydrogen chloride (Cl)             -125         -121